Bond dissociation enthalpies of CSCN(C)C(=O)CN(C)C (computed, gas phase, 298.15 K, from a machine-learned potential, ±2 kJ/mol)

bond: radicals formed, bond dissociation enthalpy (kJ/mol)
- C-H: [CH2]N(CSC)C(=O)CN(C)C + [H] (hydrogen atom), 395.8
- C-H: [CH2]SCN(C)C(=O)CN(C)C + [H] (hydrogen atom), 393.5
- C-H: [CH2]N(C)CC(=O)N(C)CSC + [H] (hydrogen atom), 389.1
- C-H: CS[CH]N(C)C(=O)CN(C)C + [H] (hydrogen atom), 384.2
- C-N: C[N]CSC + CN(C)C[C]=O, 378.3
- C-N: CSC[N]C(=O)CN(C)C + [CH3] (methyl radical), 377.7
- C-N: [CH2]SC + C[N]C(=O)CN(C)C, 353.0
- C-H: CSCN(C)C(=O)[CH]N(C)C + [H] (hydrogen atom), 349.7
- C-N: C[N]CC(=O)N(C)CSC + [CH3] (methyl radical), 329.4
- C-C: CSCN(C)[C]=O + [CH2]N(C)C, 321.4
- C-N: [CH2]C(=O)N(C)CSC + C[N]C, 317.5
- C-S: [CH3] (methyl radical) + CN(C)CC(=O)N(C)C[S], 297.7
- C-S: C[S] + [CH2]N(C)C(=O)CN(C)C, 281.0